## Conformers (computed, gas phase, atoms numbered as in the SMILES, hydrogens last, from a machine-learned potential, ±0.1 kcal/mol)

### O=C(NC1CCC1)c1ccnnc1

conformer: shape | energy above the lowest (kcal/mol)
1: O1-C2-N3-C4 -3°; C2-N3-C4-C5 156°; O1-C2-C8-C9 19° | 0.00
2: O1-C2-N3-C4 -1°; C2-N3-C4-C5 -116°; O1-C2-C8-C9 18° | 0.03
3: O1-C2-N3-C4 0°; C2-N3-C4-C5 -55°; O1-C2-C8-C9 -21° | 0.78
4: O1-C2-N3-C4 1°; C2-N3-C4-C5 -82°; O1-C2-C8-C9 160° | 1.18
5: O1-C2-N3-C4 4°; C2-N3-C4-C5 -77°; O1-C2-C8-C9 -20° | 1.58

### O=C(NC1CCC1)c1cnsc1

1: O1-C2-N3-C4 3°; C2-N3-C4-C5 93°; O1-C2-C8-C9 167° | 0.00
2: O1-C2-N3-C4 -3°; C2-N3-C4-C5 172°; O1-C2-C8-C9 -171° | 1.60
3: O1-C2-N3-C4 -162°; C2-N3-C4-C5 -117°; O1-C2-C8-C9 -147° | 3.09
4: O1-C2-N3-C4 -158°; C2-N3-C4-C5 48°; O1-C2-C8-C9 -145° | 4.21
5: O1-C2-N3-C4 -169°; C2-N3-C4-C5 -101°; O1-C2-C8-C9 25° | 5.08